## Conformers, computed (gas phase, atoms numbered as in the SMILES, hydrogens last, machine-learned potential, ±0.004 eV)

### CC(=O)NCC(=O)C[C@@H](O)c1cccs1

conformer: shape, relative energy (eV)
1: C1-C2-N4-C5 -169°; C2-N4-C5-C6 68°; N4-C5-C6-O7 25°; C5-C6-C8-C9 89°; C6-C8-C9-O10 -61°; hydrogen bond O10-H···O3 1.85 Å, 0.000
2: C1-C2-N4-C5 -170°; C2-N4-C5-C6 69°; N4-C5-C6-O7 26°; C5-C6-C8-C9 88°; C6-C8-C9-O10 -61°; hydrogen bond O10-H···O3 1.84 Å, 0.000
3: C1-C2-N4-C5 -170°; C2-N4-C5-C6 62°; N4-C5-C6-O7 29°; C5-C6-C8-C9 70°; C6-C8-C9-O10 56°; hydrogen bond O10-H···O3 1.90 Å, 0.043
4: C1-C2-N4-C5 179°; C2-N4-C5-C6 -179°; N4-C5-C6-O7 1°; C5-C6-C8-C9 109°; C6-C8-C9-O10 178°, 0.075

### CC(=O)O[C@@H](O)CC(=O)CCF

1: C1-C2-O4-C5 175°; C2-O4-C5-O6 69°; O4-C5-O6-H17 -71°; O4-C5-C7-C8 67°; C5-C7-C8-O9 16°; hydrogen bond O6-H···O3 2.16 Å, 0.000
2: C1-C2-O4-C5 177°; C2-O4-C5-O6 66°; O4-C5-O6-H17 -70°; O4-C5-C7-C8 -53°; C5-C7-C8-O9 117°; hydrogen bond O6-H···O3 2.12 Å, 0.051
3: C1-C2-O4-C5 179°; C2-O4-C5-O6 66°; O4-C5-O6-H17 -69°; O4-C5-C7-C8 179°; C5-C7-C8-O9 143°; hydrogen bond O6-H···O3 2.13 Å, 0.051
4: C1-C2-O4-C5 178°; C2-O4-C5-O6 65°; O4-C5-O6-H17 -69°; O4-C5-C7-C8 -53°; C5-C7-C8-O9 106°; hydrogen bond O6-H···O3 2.11 Å, 0.052
5: C1-C2-O4-C5 -175°; C2-O4-C5-O6 155°; O4-C5-O6-H17 73°; O4-C5-C7-C8 -62°; C5-C7-C8-O9 -29°; hydrogen bond O6-H···O9 1.95 Å, 0.056

### CC(=O)O[C@@H](O)CC(=O)CCO

1: C1-C2-O4-C5 176°; C2-O4-C5-O6 68°; O4-C5-O6-H17 -71°; O4-C5-C7-C8 68°; C5-C7-C8-O9 19°; hydrogen bond O6-H···O3 2.16 Å; hydrogen bond O12-H···O9 2.21 Å, 0.000
2: C1-C2-O4-C5 179°; C2-O4-C5-O6 66°; O4-C5-O6-H17 -72°; O4-C5-C7-C8 175°; C5-C7-C8-O9 -69°; hydrogen bond O6-H···O3 2.15 Å, 0.109
3: C1-C2-O4-C5 175°; C2-O4-C5-O6 69°; O4-C5-O6-H17 -70°; O4-C5-C7-C8 70°; C5-C7-C8-O9 7°; hydrogen bond O6-H···O3 2.16 Å, 0.110
4: C1-C2-O4-C5 178°; C2-O4-C5-O6 66°; O4-C5-O6-H17 -71°; O4-C5-C7-C8 62°; C5-C7-C8-O9 58°; hydrogen bond O6-H···O3 2.15 Å, 0.142
5: C1-C2-O4-C5 178°; C2-O4-C5-O6 65°; O4-C5-O6-H17 -69°; O4-C5-C7-C8 174°; C5-C7-C8-O9 -98°; hydrogen bond O6-H···O3 2.11 Å, 0.144

### CC(=O)OCC(=O)C[C@@H](O)B(O)O

1: C1-C2-O4-C5 -171°; C2-O4-C5-C6 67°; O4-C5-C6-O7 5°; C5-C6-C8-C9 113°; C6-C8-C9-O10 160°; hydrogen bond O10-H···O13 2.07 Å; hydrogen bond O12-H···O3 1.82 Å, 0.000
2: C1-C2-O4-C5 -172°; C2-O4-C5-C6 76°; O4-C5-C6-O7 -1°; C5-C6-C8-C9 164°; C6-C8-C9-O10 -69°; hydrogen bond O12-H···O10 2.19 Å, 0.055
3: C1-C2-O4-C5 176°; C2-O4-C5-C6 -82°; O4-C5-C6-O7 127°; C5-C6-C8-C9 142°; C6-C8-C9-O10 170°; hydrogen bond O12-H···O10 2.09 Å, 0.243